Bond strengths (computed, gas phase, 298.15 K, some bonds left out, machine-learned potential, ±2 kJ/mol)

**OOCc1ccccc1**

bond: radicals formed | bond dissociation enthalpy (kJ/mol)
O-O: hydroxyl radical, [OH] + [O]Cc1ccccc1 | 187
C-O: [O]O + benzyl radical, [CH2]c1ccccc1 | 242
O-H: [O]OCc1ccccc1 + hydrogen atom, [H] | 361
C-H: OOCc1[c]cccc1 + hydrogen atom, [H] | 473
C-H: OOCc1c[c]ccc1 + hydrogen atom, [H] | 472
C-H: OOCc1cc[c]cc1 + hydrogen atom, [H] | 472

**O=C(O)C1CC(=O)N(Cc2ccccc2)C1**

C-O: O=[C]C1CC(=O)N(Cc2ccccc2)C1 + hydroxyl radical, [OH] | 459
C-C: O=[C]O + O=C1C[CH]CN1Cc1ccccc1 | 375
C-N: O=C1CC(C(=O)O)C[N]1 + benzyl radical, [CH2]c1ccccc1 | 350
C-C: [CH2]N1CC(C(=O)O)CC1=O + phenyl radical, [c]1ccccc1 | 404
O-H: [O]C(=O)C1CC(=O)N(Cc2ccccc2)C1 + hydrogen atom, [H] | 458
C-H: O=C(O)[C]1CC(=O)N(Cc2ccccc2)C1 + hydrogen atom, [H] | 377
C-H: O=C(O)C1[CH]C(=O)N(Cc2ccccc2)C1 + hydrogen atom, [H] | 402
C-H: O=C(O)C1CC(=O)N([CH]c2ccccc2)C1 + hydrogen atom, [H] | 360
C-H: O=C(O)C1CC(=O)N(Cc2[c]cccc2)C1 + hydrogen atom, [H] | 471
C-H: O=C(O)C1CC(=O)N(Cc2c[c]ccc2)C1 + hydrogen atom, [H] | 471
C-H: O=C(O)C1CC(=O)N(Cc2cc[c]cc2)C1 + hydrogen atom, [H] | 472
C-H: O=C(O)C1[CH]N(Cc2ccccc2)C(=O)C1 + hydrogen atom, [H] | 385

**CCCC(O)(O)C1CCC1**

C-C: methyl radical, [CH3] + [CH2]CC(O)(O)C1CCC1 | 370
C-C: ethyl radical, [CH2]C + [CH2]C(O)(O)C1CCC1 | 376
C-C: [CH2]CC + O[C](O)C1CCC1 | 370
C-O: CCC[C](O)C1CCC1 + hydroxyl radical, [OH] | 418
C-C: CCC[C](O)O + [CH]1CCC1 | 375
C-H: [CH2]CCC(O)(O)C1CCC1 + hydrogen atom, [H] | 425
C-H: C[CH]CC(O)(O)C1CCC1 + hydrogen atom, [H] | 409
C-H: CC[CH]C(O)(O)C1CCC1 + hydrogen atom, [H] | 422
O-H: CCCC([O])(O)C1CCC1 + hydrogen atom, [H] | 441
C-H: CCCC(O)(O)[C]1CCC1 + hydrogen atom, [H] | 419
C-H: CCCC(O)(O)C1[CH]CC1 + hydrogen atom, [H] | 421
C-H: CCCC(O)(O)C1C[CH]C1 + hydrogen atom, [H] | 419

**NC(=O)c1cc(C(=O)O)ccn1**

C-N: amino radical, [NH2] + O=[C]c1cc(C(=O)O)ccn1 | 441
C-C: N[C]=O + O=C(O)c1c[c]ncc1 | 418
C-C: NC(=O)c1c[c]ccn1 + O=[C]O | 437
C-O: NC(=O)c1cc([C]=O)ccn1 + hydroxyl radical, [OH] | 463
N-H: [NH]C(=O)c1cc(C(=O)O)ccn1 + hydrogen atom, [H] | 488
C-H: NC(=O)c1[c]c(C(=O)O)ccn1 + hydrogen atom, [H] | 489
O-H: NC(=O)c1cc(C([O])=O)ccn1 + hydrogen atom, [H] | 464
C-H: NC(=O)c1cc(C(=O)O)[c]cn1 + hydrogen atom, [H] | 483
C-H: NC(=O)c1cc(C(=O)O)c[c]n1 + hydrogen atom, [H] | 456

**CS(=O)C(O)(O)CC(F)(F)F**

C-S: methyl radical, [CH3] + O=[S]C(O)(O)CC(F)(F)F | 241
C-S: C[S]=O + O[C](O)CC(F)(F)F | 212
C-O: CS(=O)[C](O)CC(F)(F)F + hydroxyl radical, [OH] | 397
C-C: CS(=O)[C](O)O + [CH2]C(F)(F)F | 365
C-C: [CH2]C(O)(O)S(C)=O + F[C](F)F | 404
C-F: CS(=O)C(O)(O)C[C](F)F + fluorine atom, [F] | 527
C-H: [CH2]S(=O)C(O)(O)CC(F)(F)F + hydrogen atom, [H] | 421
C-H: CS(=O)C(O)(O)[CH]C(F)(F)F + hydrogen atom, [H] | 425

**CC(=O)Nc1cc(C(C)C)nc([N+](=O)[O-])n1**

C-C: methyl radical, [CH3] + CC(C)c1cc(N[C]=O)nc([N+](=O)[O-])n1 | 378
C-N: acetyl radical, C[C]=O + CC(C)c1cc([NH])nc([N+](=O)[O-])n1 | 389
C-N: CC([NH])=O + CC(C)c1c[c]nc([N+](=O)[O-])n1 | 478
C-C: CC(=O)Nc1c[c]nc([N+](=O)[O-])n1 + isopropyl radical, C[CH]C | 426
C-C: C[CH]c1cc(NC(C)=O)nc([N+](=O)[O-])n1 + methyl radical, [CH3] | 324
C-H: [CH2]C(=O)Nc1cc(C(C)C)nc([N+](=O)[O-])n1 + hydrogen atom, [H] | 410
N-H: CC(=O)[N]c1cc(C(C)C)nc([N+](=O)[O-])n1 + hydrogen atom, [H] | 461
C-H: CC(=O)Nc1[c]c(C(C)C)nc([N+](=O)[O-])n1 + hydrogen atom, [H] | 483
C-H: C[C](C)c1cc(NC(C)=O)nc([N+](=O)[O-])n1 + hydrogen atom, [H] | 358
C-H: [CH2]C(C)c1cc(NC(C)=O)nc([N+](=O)[O-])n1 + hydrogen atom, [H] | 428
C-N: CC(=O)Nc1cc(C(C)C)n[c]n1 + O=[N+][O-] | 270

**O=C(O)CC=CC1CO1**

C-O: O=[C]CC=CC1CO1 + hydroxyl radical, [OH] | 457
C-C: O=[C]O + [CH2]C=CC1CO1 | 319
C-C: [CH2]C(=O)O + [CH]=CC1CO1 | 407
C-C: [CH]=CCC(=O)O + [CH]1CO1 | 450
O-H: [O]C(=O)CC=CC1CO1 + hydrogen atom, [H] | 458
C-H: O=C(O)[CH]C=CC1CO1 + hydrogen atom, [H] | 335
C-H: O=C(O)C[C]=CC1CO1 + hydrogen atom, [H] | 460
C-H: O=C(O)CC=[C]C1CO1 + hydrogen atom, [H] | 457
C-H: O=C(O)CC=C[C]1CO1 + hydrogen atom, [H] | 391
C-H: O=C(O)CC=CC1[CH]O1 + hydrogen atom, [H] | 435